Tautomers, calculated (isolated molecules, 298.15 K, from a machine-learned potential, ±0.4 kcal/mol)

tautomer A	tautomer B	ΔH (A to B) (kcal/mol)	ΔG (A to B) (kcal/mol)	B at equilibrium (%)
CC(C)(C)C(=O)C1CO1	CC(C)(C)C(O)=C1CO1	18.6	18.0	<1
O=C(CF)CF	OC(=CF)CF	7.1	7.5	<1
C=CN(C)CC(N)=O	C=CN(C)C=C(N)O	21.5	21.2	<1
C=CN(C)CC(N)=O	C=CN(C)CC(=N)O	12.7	12.6	<1
Sc1ncc(Br)cn1	S=c1ncc(Br)c[nH]1	8.9	8.9	<1
C#CCNC(=O)CC#C	C#CC=C(O)NCC#C	16.7	17.3	<1
C#CCNC(=O)CC#C	C#CCN=C(O)CC#C	16.0	16.6	<1
NC(S)C(=O)NCO	N=C(S)C(O)NCO	19.0	19.0	<1
NC(S)C(=O)NCO	NC(=S)C(O)NCO	6.5	7.3	<1
NC(S)C(=O)NCO	NC(S)=C(O)NCO	17.9	18.0	<1
NC(S)C(=O)NCO	NC(S)C(O)=NCO	14.8	14.8	<1
CC(=O)NC=C(C)C	CC(=O)N=CC(C)C	7.6	8.3	<1
CC(=O)NC=C(C)C	CC(C)=CN=C(C)O	10.6	11.2	<1
CC(=O)NC=C(C)C	C=C(O)NC=C(C)C	24.6	24.6	<1
CC(=O)NC=C(C)C	C=C(O)N=CC(C)C	23.0	24.6	<1
COCOC(=O)NCO	COCOC(O)=NCO	18.8	19.4	<1
N=C(S)CC1CO1	NC(=S)CC1CO1	-9.5	-9.2	>99
N=C(S)CC1CO1	NC(S)=CC1CO1	4.4	4.4	<1
COC(=O)CC(C)=O	COC(=O)C=C(C)O	-3.1	-1.7	94
COC(=O)CC(C)=O	COC(O)=CC(C)=O	6.9	8.2	<1
COC(=O)CC(C)=O	C=C(O)C=C(O)OC	29.3	30.7	<1
COC(=O)CC(C)=O	C=C(O)CC(=O)OC	9.2	10.4	<1
CC(CCl)CC=O	CC(C=CO)CCl	8.6	8.8	<1
NC(O)C(=O)NCO	NC(O)C(O)=NCO	15.0	14.7	<1
NC(O)C(=O)NCO	N=C(O)C(O)NCO	12.4	13.4	<1
NC(O)C(=O)NCO	NC(=O)C(O)NCO	0.1	0.3	38
NC(O)C(=O)NCO	NC(O)=C(O)NCO	25.8	25.8	<1